Bond strengths (computed, isolated molecules, 298.15 K, ±2 kJ/mol)

COC1CC(N)C(=O)O1:

bond,radicals formed,bond dissociation enthalpy (kJ/mol)
C-H,COC1C[C](N)C(=O)O1 + [H],338.6
C-N,COC1C[CH]C(=O)O1 + [NH2],341.5
C-O,[CH3] + NC1CC([O])OC1=O,358.2
C-O,C[O] + NC1C[CH]OC1=O,386.4
C-H,[CH2]OC1CC(N)C(=O)O1 + [H],410.6
C-H,CO[C]1CC(N)C(=O)O1 + [H],410.6
N-H,COC1CC([NH])C(=O)O1 + [H],420.5
C-H,COC1[CH]C(N)C(=O)O1 + [H],426.8

COC1CC(O)C(=O)O1:

bond,radicals formed,bond dissociation enthalpy (kJ/mol)
C-H,COC1C[C](O)C(=O)O1 + [H],355.8
C-O,[CH3] + [O]C1CC(O)C(=O)O1,359.9
C-O,COC1C[CH]C(=O)O1 + [OH],375.5
C-O,C[O] + O=C1O[CH]CC1O,387.7
C-H,[CH2]OC1CC(O)C(=O)O1 + [H],411.3
C-H,CO[C]1CC(O)C(=O)O1 + [H],412.6
C-H,COC1[CH]C(O)C(=O)O1 + [H],432.2
O-H,COC1CC([O])C(=O)O1 + [H],455.9

COC1CC(O)OC1=O:

bond,radicals formed,bond dissociation enthalpy (kJ/mol)
C-O,C[O] + O=C1[CH]CC(O)O1,333.9
C-O,[CH3] + [O]C1CC(O)OC1=O,356.2
C-H,CO[C]1CC(O)OC1=O + [H],362.6
C-H,[CH2]OC1CC(O)OC1=O + [H],411.4
C-H,COC1C[C](O)OC1=O + [H],411.8
C-O,COC1C[CH]OC1=O + [OH],425.1
C-H,COC1[CH]C(O)OC1=O + [H],431.2
O-H,COC1CC([O])OC1=O + [H],449.1